## Bonds broken and formed (calculated, gas phase, 298.15 K, bond dissociation enthalpies in kcal/mol, machine-learned potential, ±0.5 kcal/mol)

CSC(O)CC(F)(F)F + hydrogen chloride, Cl -> FC(F)(F)CCl + CSCO; broken C-C in CSC(O)CC(F)(F)F 85.0, Cl-H in hydrogen chloride, Cl 103.0; formed C-Cl in FC(F)(F)CCl 82.6, C-H in CSCO 93.0; ΔH 188.0 - 175.6 = 12.4 kcal/mol

C=CN(C)CF + bromine, BrBr -> CN(C=CBr)CF + hydrogen bromide, Br; broken C-H in C=CN(C)CF 112.9, Br-Br in bromine, BrBr 46.0; formed C-Br in CN(C=CBr)CF 80.1, H-Br in hydrogen bromide, Br 87.2; ΔH 158.9 - 167.3 = -8.4 kcal/mol

Cc1cc(CO)cs1 + methane, C -> CCc1csc(C)c1 + water, O; broken C-O in Cc1cc(CO)cs1 81.5, C-H in methane, C 104.7; formed C-C in CCc1csc(C)c1 77.3, O-H in water, O 118.6; ΔH 186.2 - 195.9 = -9.7 kcal/mol